Molecules heated until they break, 1.5 ps at each temperature, calculated:

| SMILES | first breaks at (K) | bonds broken | pieces |
| --- | --- | --- | --- |
| FC(F)(F)c1cc(C(F)(F)F)c2ccc3cccc4ccc1c2c43 | none up to 4000 | none | C18H8F6 |
| CC(C)(C)C#C[PH]1=NP(C#CC(C)(C)C)(C#CC(C)(C)C)=N[PH2]=N1 | 3200 | C–C and C–H | C17H27N3P3 and CH3 |
| O=[N+]([O-])C(F)(F)[PH]1=N[PH](C(F)(F)[N+](=O)[O-])=NP(C(F)(F)[N+](=O)[O-])(C(F)(F)[N+](=O)[O-])=N1 | 3200 | 2 C–N and 2 C–P | C2H2F4N5O4P3, 2 CF2 and 2 NO2 |
| O[SiH2]OOC(F)(F)c1ccc2ccc3ccc(Br)c4ccc1c2c34 | none up to 4000 | none | C17H11BrF2O3Si |
| BNNC1CC(NNB)C1 | 4000 | C–C, 2 C–H, C–N and N–N | C4H5N, BH4N2, BH3N and H2 |
| FC(F)(Cl)C12CC(C(F)(F)Cl)(C1)C2 | 4000 | 3 C–C, C–Cl and C–H | C6H6Cl2F2 and CF2 (difluorocarbene) |
| CC12CC3(SSC45CC(P)(C4)C5)CC(C45CC6CC(CC(C6)C4)C5)(C1)CC(C(C)(C)C1CC1)(C2)C3 | 4000 | 16 C–C, 5 C–H, C–S and S–S | C7H8, C6H7, C4H7, C4H6S, C3H6P and 5 other small pieces |
| PC12CC3CC(C1)CC(P)(C3)C2 | 4000 | 3 C–C, C–H, 2 C–P and P–H | C10H14P, H2P and 2 H |

---

SMILES,first breaks at (K),bonds broken,pieces
C=Cc1ccc(C[PH]2=NP(Cc3ccc(C=C)cc3)(Cc3ccc(C=C)cc3)=NP(Cc3ccc(C=C)cc3)(Cc3ccc(C=C)cc3)=N2)cc1,3200,C–P,C36H37N3P3 and C9H9
CC(C)(C)[SiH2]Sc1ccc2c(c1)C1(S[SiH2]C(C)(C)C)c3ccccc3C2(S[SiH2]C(C)(C)C)c2ccc(S[SiH2]C(C)(C)C)cc21,4000,"2 C~C, 4 C–C, 3 C–H, C–S, 2 C–Si, 3 Si–H and 2 S–Si","C20H13S4Si2, 2 C3H8Si, C4H7, C3H7, 3 CH3 and H2 (hydrogen)"
Cc1ccc(OC(=O)NC(=O)C23CC(C(=O)NC(=O)Oc4ccc(C)cc4)(C2)C3)cc1,4000,2 C–C and C–N,C15H15N2O4 and C8H7O2
CC(C)(C)c1ccc2cccc(C#CSS[N+](=O)[O-])c2c1,2500,N–S,C16H15S2 and NO2
CON1B(C#COO)N(C)B(NO)N(C#CC(=O)O)B1B[SiH3],1000,O–O,C7H13B4N4O5Si and HO
[N-]=[N+]=NC12CC(c3cc4ccc5cccc6ccc(c3C(F)(F)P)c4c56)(C1)C2,3200,3 C–C and N=N,C22H16F2NP and N2
CC(C)(C1COC(C(C)(C)[N+](=O)[O-])COC(C(C)(C)[N+](=O)[O-])CO1)[N+](=O)[O-],3200,"C–C, C–H, 3 C–N and C–O","C15H26O3, HNO2 and 2 NO2"
ONC1CC(SSF)C1PC#CC1CCCCC1,3200,"2 C–C, C–H, C–P, C–S, N–H, N–O and P–H","C8H12OP, C4H5N, S2F and H2"
N#CSC1COC(C(=O)NN[SiH3])COC(C(=O)OC23CC(OOO)(C2)C3)CO1,2500,C–C and O–O,C14H20N3O7SSi and HO2
BC[SiH2]C1CCCC(SS[SiH3])C1,2500,C–S,C7H16BSi and SiH3S2
COS/C=C/OC(=O)c1ccc2ccc3cc(C4CCCCC4)c(NN/N=N/F)c4ccc1c2c34,1800,F–N and N–N,"C26H25N2O3S, N2 and F"
O=C(O)CC(CC(=O)O)(CC(=O)O)CC(=O)O,3200,C–C,C7H9O6 and C2H3O2

---

| SMILES | first breaks at (K) | bonds broken | pieces |
| --- | --- | --- | --- |
| O=C([SiH3])B1N(C(=O)[SiH3])BN(C(=O)[SiH3])B(C(=O)[SiH3])N1C(=O)[SiH3] | 3200 | 2 B–C, 3 B–N, C=O, 2 C–N, 4 C–Si and Si–H | B3SiH4N2O, CH3NSi, 3 H3Si and 4 CO (carbon monoxide) |
| [SiH3]Bc1ccc2c(B[SiH3])cccc2c1 | none up to 4000 | none | C10H14B2Si2 |
| CCS(=O)(=O)C(=O)O | 3200 | 2 C–S and O–H | C2H5, HSO2 and CO2 (carbon dioxide) |
| N#CC1CC12CC2C#N | 4000 | 2 C–C and 2 C–H | C7H5N2 and H |
| FC(F)(F)SSC(SSC(F)(F)F)(SSC(F)(F)F)SSC(F)(F)F | 2500 | C–S | C4F9S6 and CF3S2 |
| CC(C)(C)C(=O)OOPc1cc(POOC(=O)C(C)(C)C)c2c(POOC(=O)C(C)(C)C)cccc2c1POOC(=O)C(C)(C)C | 1000 | C–C and O–O | C25H35O10P4, C4H9 and CO2 (carbon dioxide) |
| c1c(C23CC(C2)C3)sc(C23CC(C2)C3)c1C12CC(C1)C2 | 3200 | C~C, C~S, 7 C–C and C–H | C13H14, C6H7S and H |
| FC12CC3CC(F)(C1)CC(F)(C3)C2 | 4000 | 4 C–C, C–F and C–H | C8H9F2, C2H3 and HF |
| CC(C)(C)PC(C)(C)C1CC(C(C)(C)PC(C)(C)C)CC(C(C)(C)PC(C)(C)C)C1 | 2500 | C–P | C23H47P2 and C4H10P |
| CCC[SiH]1O[SiH](C(=O)C2CC2)O[Si](Pc2ccc(CC)cc2)(C23CC(N=[N+]=[N-])(C2)C3)O1 | 3200 | 2 C–C and N=N | C20H30NO4PSi3 and N2 (nitrogen) |
| COc1ccc(-c2ccc(OC(=O)c3ccc4c(c3)C3(C(=O)Oc5ccc(-c6ccc(OC)cc6)cc5)c5ccccc5C4c4ccccc43)cc2)cc1 | 4000 | 2 C~C, 3 C–C, C–H and 3 C–O | C20H12, C13H11O2, C12H8O2, CH3 and 2 CO (carbon monoxide) |
| CNC(=O)C(=O)Nc1ccc2c(c1)C1(NC(=O)C(=O)NC)c3ccccc3C2(NC(=O)C(=O)NC)c2cc(NC(=O)C(=O)NC)ccc21 | 4000 | 4 C~C, 8 C–C, 3 C–H and 8 C–N | C13H9N2, C6H4N, 2 CH4N, 2 CH3N, CHN and 10 other small pieces |

---

| SMILES | first breaks at (K) | bonds broken | pieces |
| --- | --- | --- | --- |
| c1cc(NC23CC4CC(CC(C4)C2)C3)sc1NC12CC3CC(CC(C3)C1)C2 | 4000 | C~S, 6 C–C, C–H, C–N and N–H | C14H18N2S, C4H4, 2 C3H5 and 2 H |
| NSc1ccc2c(c1)C1(SN)c3ccc(SN)cc3C2(SN)c2cc(SN)ccc21 | 3200 | N–S | C20H17N4S5 and H2N |
| CC(C)(OO[SiH3])C1CC(C(C)(C)OO[SiH3])CC(C(C)(C)OO[SiH3])C1 | 2500 | C–C, C–H, 2 O–O and Si–H | C15H32O5Si2 and SiH4O |
| BrCC[SiH](CCBr)[Si](CCBr)(CCBr)CCBr | 4000 | 3 Br–C, 5 C–H, 2 C–Si and Si–Si | C4H7BrSi, C2H5BrSi, C2H4 (ethylene), C2H2 and 3 HBr |
| COBc1cc(C(=O)OPCCl)c2cc(N=NC34CC([SiH3])(C3)C4)ccc2c1 | 3200 | 3 C–C, C–H, 2 C–N, C–O and C–P | C11H9BO, C5H8Si, CH2Cl, PHO, CO (carbon monoxide) and 2 other small pieces |
| BrOOc1ccc(SC2CC23CC3Sc2ccc(OOBr)cc2)cc1 | 1000 | 2 O–O | C17H14O2S2 and 2 BrO |
| BNNC(=O)C(OON)(OONN[SiH3])C(=O)c1ccc(S)cc1 | 1000 | C–C and 2 O–O | C9H9BN2O4S, SiH5N2O and H2NO |
| C=COC(=O)C#Cc1cc(SSBr)cs1 | 3200 | Br–S and C–S | C9H5BrO2S and S2 |
| CC(C)(N)N=Nc1ccccc1N=NC(C)(C)N | 2500 | 2 C–N | C9H12N3, C3H8N and N2 (nitrogen) |
| CC(C)(NNC(=O)Cl)c1sc(C(C)(C)NNC(=O)Cl)c(C(C)(C)NNC(=O)Cl)c1C(C)(C)NNC(=O)Cl | 2500 | C–C, C–Cl, N–H and N–N | C16H23Cl2N6O3S, C3H7N, CHClNO and HCl (hydrogen chloride) |
| CNC(=O)P1(CC2CC2)=N[PH](c2ccc(SSF)cc2)=NP(SSCSC#N)(C(C)(C)C)=N1 | 2500 | C–P and P–S | C12H16FN4OP3S2, C4H9 and C2H2NS3 |
| C=CC12CC(C(C34CC(C=C)(C3)C4)C34CC(C=C)(C3)C4)(C1)C2 | 4000 | 10 C–C and 4 C–H | C14H14, C5H8, C3H4 and H2 (hydrogen) |
| O=C(C1CC1)C1CC(C(=O)C2CC2)CC(C(=O)C2CC2)C1 | 4000 | 7 C–C and 2 C–H | C11H14O2, C3H5, C2H2, CH3 and CO |
| O=C(NCNO)c1cc(OS[SiH3])ccc1-c1ccccc1 | 2500 | O–S | C14H13N2O3 and SiH3S |
| BPPSSC12CC(SSPPB)(C1)C2 | 3200 | B–H, B–P, 2 C–S, 2 P–H, P–P and P–S | C5H6, BPH3, PHS2, BH3, HP2 and S2 |
| COC(=O)S(=O)(=O)C(C)(C)[SiH3] | 2500 | C–O and 2 C–S | C3H9Si, CH3O, SO2 and CO |
| O=C(N=Nc1ccc2c(c1)C1(OC(=O)OC(F)(F)C3CC3)c3ccc(OOC45CC(C#CCl)(C4)C5)cc3C2c2ccc(PC34CC(S)(C3)C4)cc21)OC1CCCCC1 | 1800 | C–C and O–O | C37H34F2N2O6PS and C7H6ClO |
| CO[SiH2]C(F)(F)C#CCC#CC(F)(F)[SiH2]OC | 3200 | C–Si and Si–H | C8H8F4OSi and CH4OSi |
| [N-]=[N+]=NBC12CC(BN=[N+]=[N-])(C1)C2 | 1800 | B–H and N=N | C5H8B2N4 and N2 (nitrogen) |
| c1sc(PC2CC2)cc1PC1CC1 | 4000 | 2 C–C, 4 C–H, C–P and P–H | C7H8P2S, C3H3, H2 and H |

---

SMILES,first breaks at (K),bonds broken,pieces
B/N=N/BN1BNBN(C23CC(P)(C2)C3)B1C(=O)/N=N/C,3200,"B–C, 2 B–N, C–C, 2 C–N and C–P","C5H9B3N4, B2H3N, CH3, H2P, CO and N2 (nitrogen)"
O=C(c1ccccc1)C12CC3CC(C1)CC(C(=O)c1ccccc1)(C3)C2,none up to 4000,none,C24H24O2
C1COC(PC2CC2)COC(PC2CC2)CO1,3200,"2 C–C, 2 C–H, C–O and 2 C–P","C5H9O2, 2 C3H6P, CO (carbon monoxide) and H"
Oc1ccc(BC2CC([SiH3])CC(BC#CC#CC3CCCCC3)C2)cc1,4000,"B–H, 3 C–C, 2 C–H, C–Si and 2 Si–H","C12H14B, C10H13BO, HSi and H2 (hydrogen)"
BPNCc1c([SiH3])c(-c2ccc(NNC=C)cc2)c(PCC(N)=O)c(PC(=O)NOC)c1N=NS,2500,2 C–N and N–S,"C19H24N4O3P2Si, BPH4N, N2 and HS"
CO[SiH2]BB1NBNB(C23CC(C(=O)NSC(=O)O)(C2)C3)N1,3200,"B–C, 2 C–C, C–O and C–S","C7H17B4N4O2SSi, CO (carbon monoxide) and HO"
O=C(NC1CCCCC1)PN(PC(=O)NC1CCCCC1)PC(=O)NC1CCCCC1,2500,C–P,C14H27N3O2P3 and C7H12NO
O=C(OBr)B1N(C(=O)OBr)B(C(=O)OBr)N(C(=O)OBr)B(C(=O)OBr)N1C(=O)OBr,2500,"2 Br–O, 2 B–C and C–O","C5B3Br5N3O11, CO (carbon monoxide) and Br"
COc1ccsc1OC,2500,C–O,C5H5O2S and CH3
ONc1ccc2ccc(C34CC5CC(CC(C5)C3)C4)c(NNC#CC(F)(F)F)c2c1,2500,N–N and N–O,"C20H22N2, C3HF3N and HO"
FC(F)(F)C1CC(C(F)(F)F)CC(C(F)(F)F)C1,4000,3 C–C,3 C3H3F3
C1CC1NNC1CC12CC2NNC1CC1,2500,3 C–C and 2 N–N,C5H8N2 and 2 C3H6N
CC#CPNN[SiH]1O[SiH](NNPC#CC)O[Si](NNPC#CC)(NNPC#CC)O1,4000,"C–H, 3 N–H, N–N, 3 N–P, 2 N–Si and 2 P–H","C6H9NP2, Si3H6N3O3, C3H4P, C3H3P, H2N2 and 3 other small pieces"
CC(C)(C)C(C)(C)OCC1CC(COC(C)(C)C(C)(C)C)C1COC(C)(C)C(C)(C)C,3200,"4 C–C, C–H and 2 C–O","C13H25O, C6H12O, C6H12, 2 CH3 and CHO"
O=[N+]([O-])c1ccc2c([N+](=O)[O-])c([N+](=O)[O-])c([N+](=O)[O-])c([N+](=O)[O-])c2c1[N+](=O)[O-],3200,2 C–N and N=O,"C10H2N4O9, NO2 and NO"
CC(C)(NNc1ccccc1)C(C)(C)P1(N=Nc2ccc(C=O)cc2)=N[PH2]=N[PH](C(=O)O/N=N/OC(F)(F)F)=N1,1000,2 N–O,"C20H27N7O3P3, CF3O and N2 (nitrogen)"
COC(C)(C)C#C[SiH]1O[SiH2]O[SiH](C#CC(C)(C)OC)O1,3200,C–C,C11H19O5Si3 and CH3
BNC(=O)Cc1cc(P)sc1-c1ccc(NCl)cc1,3200,Cl–N,C12H13BN2OPS and Cl
CC(C)(C)POOC(=O)C12CC3(N=NC4CCCCC4)CC(NNC#CSC(=O)O)(CC(NC(=O)NNO)(C3)C1)C2,1800,C–C and O–O,"C20H30N7O4S, C4H10OP and CO2"
C=C[SiH](C)[SiH2]C(C)(C)SSC(C)(C)C,3200,C–S,C6H15Si2 and C4H9S2

---

| SMILES | first breaks at (K) | bonds broken | pieces |
| --- | --- | --- | --- |
| C=CC=CN(BF)C12CC(CN[SiH3])(C1)C2 | none up to 4000 | none | C10H18BFN2Si |
| O=C(O)C(=O)C12CC(c3cc(C45CC(C(=O)C(=O)O)(C4)C5)c(C45CC(C(=O)C(=O)O)(C4)C5)c(C45CC(C(=O)C(=O)O)(C4)C5)c3C34CC(C(=O)C(=O)O)(C3)C4)(C1)C2 | 2500 | 3 C–C | C40H35O13 and CHO2 |
| P/C=C/OOSSC1COCCOC(SSOO/C=C/P)CO1 | 1000 | 2 O–O | C6H10O5S4 and 2 C2H4OP |
| ClC1COC(Cl)COC(Cl)CO1 | 3200 | C–C, C–Cl, C–H and C–O | C5H8Cl2O2, CO, Cl and H |
| CC(C)(C)C12CC(P[SiH2]c3ccc(N=[N+]=[N-])cc3)(C1)C2 | 4000 | C~C, 4 C–C, C–H, C–P, N=N and P–Si | C8H13P, C6H6NSi, CH3 and N2 |
| O=C(NNOOC1CC12CC2N=N[SiH3])NC1CCCCC1 | 1000 | C–C and O–O | C7H14N3O2 and C5H9N2OSi |
| CC(C)(Pc1ccc(COO)cc1C12CC(C#C[N+](=O)[O-])(C1)C2)C12CC(C=O)(C1)C2 | 2500 | C–H and C–P | C14H14NO4P and C9H12O |
| O=C(O)NC(=O)OPC1CC(POC(=O)NC(=O)O)C1POC(=O)NC(=O)O | 4000 | C–C, C–H, C–N, 2 C–P, N–H, O–H, O–P and 2 P–H | C6H7NO4P, C2H3NO4, CH3NO2P2, CO2 (carbon dioxide) and H |
| [SiH3]C#CN=Nc1cc2ccc3c(N=NC#C[SiH3])cc(N=NC#C[SiH3])c4ccc(c1)c2c34 | 2500 | 2 C–N | C22H16N4Si3 and N2 (nitrogen) |
| O=CCC1CC12CC2C=O | 4000 | 4 C–C and 2 C–H | C5H6O, C2H3, CO and H |
| Nc1scc(C(=O)C=O)c1C(=O)CC12CC3CC(CC(C3)C1)C2 | 4000 | 7 C–C, 2 C–H and N–H | C7H10, C6H5NOS, C3H5, 2 CO (carbon monoxide) and H |
| BC1CC(B)CC(B)C1 | 3200 | B–C, B–H and 2 C–H | C6H10B2, BH3 and H2 |